## Reaction energies (computed, gas phase, 298.15 K, from a machine-learned potential, ±0.6 kcal/mol)

reaction	reaction enthalpy (kcal/mol)	Gibbs energy of reaction (kcal/mol)
C#CCS(=O)(=O)NC + methane (C) → propyne (C#CC) + CNS(C)(=O)=O	-0.1	-1.5
C#CCS(=O)(=O)NC + methane (C) → acetylene (C#C) + CCS(=O)(=O)NC	3.9	3.7
C#CCS(=O)(=O)NCBr + chlorine (ClCl) → C#CC(Cl)S(=O)(=O)NCBr + hydrogen chloride (Cl)	-21.1	-20.6
C#CCS(=O)(=O)NCBr + methane (C) → acetylene (C#C) + CCS(=O)(=O)NCBr	3.1	3.0
C#CCS(=O)(=O)NCC + methane (C) → acetylene (C#C) + CCNS(=O)(=O)CC	3.7	3.8
C#CCS(=O)(=O)NCC + chlorine (ClCl) → C#CC(Cl)S(=O)(=O)NCC + hydrogen chloride (Cl)	-21.9	-21.1